Electron affinities of radicals (computed, isolated molecules, 298.15 K, from a machine-learned potential, ±0.6 kcal/mol):

radical                            anion                               electron affinity (kcal/mol)
[CH2]C(=O)Oc1ncccn1                [CH2-]C(=O)Oc1ncccn1                51.1
[CH2]C(=O)c1ccnc(-c2ccc(Cl)cc2)n1  [CH2-]C(=O)c1ccnc(-c2ccc(Cl)cc2)n1  58.0
[CH2]C(=O)c1ccnc(-c2ccccc2)n1      [CH2-]C(=O)c1ccnc(-c2ccccc2)n1      55.5
[CH2]C(=O)c1ccnc(Br)n1             [CH2-]C(=O)c1ccnc(Br)n1             59.7
[CH2]C(=O)c1ccnc(C#N)n1            [CH2-]C(=O)c1ccnc(C#N)n1            63.8
[CH2]C(=O)c1ccnc(S(C)(=O)=O)n1     [CH2-]C(=O)c1ccnc(S(C)(=O)=O)n1     64.6
[CH2]S(=O)(=O)c1nccc(C(C)=O)n1     [CH2-]S(=O)(=O)c1nccc(C(C)=O)n1     59.0
[CH2]C(=O)c1ccnc([N+](=O)[O-])n1   [CH2-]C(=O)c1ccnc([N+](=O)[O-])n1   65.3
[CH2]C(=O)c1nccc(-c2cccs2)n1       [CH2-]C(=O)c1nccc(-c2cccs2)n1       47.3